**Computed proton affinities of Oc1cnc(C2CC2)nc1 (gas phase, 298.15 K, ±0.5 kcal/mol)**

ion formed: atom | proton affinity (kcal/mol)
Oc1cnc(C2CC2)[nH+]c1: N | 221.4
[OH2+]c1cnc(C2CC2)nc1: O | 169.3